**Bond dissociation enthalpies, calculated (gas phase, 298.15 K, ±0.5 kcal/mol)**

Nc1ccc(Cl)nn1:

bond	radicals formed	bond dissociation enthalpy (kcal/mol)
C-N	amino radical, [NH2] + Clc1cc[c]nn1	106.9
C-Cl	Nc1cc[c]nn1 + chlorine atom, [Cl]	93.3
N-H	[NH]c1ccc(Cl)nn1 + hydrogen atom, [H]	96.0
C-H	Nc1[c]cc(Cl)nn1 + hydrogen atom, [H]	111.1
C-H	Nc1c[c]c(Cl)nn1 + hydrogen atom, [H]	112.8

Nc1ccc(F)nn1:

bond	radicals formed	bond dissociation enthalpy (kcal/mol)
C-N	amino radical, [NH2] + Fc1cc[c]nn1	106.4
C-F	Nc1cc[c]nn1 + fluorine atom, [F]	125.2
N-H	[NH]c1ccc(F)nn1 + hydrogen atom, [H]	95.7
C-H	Nc1[c]cc(F)nn1 + hydrogen atom, [H]	111.4
C-H	Nc1c[c]c(F)nn1 + hydrogen atom, [H]	113.1

Nc1ccc(N)nn1:

bond	radicals formed	bond dissociation enthalpy (kcal/mol)
C-N	amino radical, [NH2] + Nc1cc[c]nn1	104.5
N-H	[NH]c1ccc(N)nn1 + hydrogen atom, [H]	91.0
C-H	Nc1[c]cc(N)nn1 + hydrogen atom, [H]	110.8

Nc1ccc(S)nn1:

bond	radicals formed	bond dissociation enthalpy (kcal/mol)
C-N	amino radical, [NH2] + Sc1cc[c]nn1	105.9
C-S	Nc1cc[c]nn1 + sulfanyl radical, [SH]	85.9
N-H	[NH]c1ccc(S)nn1 + hydrogen atom, [H]	93.8
C-H	Nc1[c]cc(S)nn1 + hydrogen atom, [H]	111.0
C-H	Nc1c[c]c(S)nn1 + hydrogen atom, [H]	111.6
S-H	Nc1ccc([S])nn1 + hydrogen atom, [H]	83.2